Computed isomers (isolated molecules, 298.15 K, ±0.012 eV)

C12H13FN2O6

| isomer | enthalpy above the lowest of these (eV) |
| --- | --- |
| O=C(O)c1nc(F)oc1C(=O)O/C=N\[C@H]1CCCCOC1 | 0.000 |
| O=C(O)c1nc(F)oc1C(=O)O/C=N/[C@H]1CCCCOC1 | 0.060 |

C10H14F2O

| isomer | enthalpy above the lowest of these (eV) |
| --- | --- |
| C#C[C@H]1CC[C@@H](C(C)(C)C(F)F)O1 | 0.000 |
| C#C[C@H]1CC[C@H](C(C)(C)C(F)F)O1 | 0.012 |